# Bond dissociation enthalpy by substituent, calculated (gas phase, 298.15 K, from a machine-learned potential, ±2 kJ/mol)

substituent,molecule,product,bond dissociation enthalpy (kJ/mol)
chloromethyl,O=C(CC(O)CCl)C[N+](=O)[O-],[O]C(CCl)CC(=O)C[N+](=O)[O-] + [H],457.2
methylsulfonyl,CS(=O)(=O)C(O)CC(=O)C[N+](=O)[O-],CS(=O)(=O)C([O])CC(=O)C[N+](=O)[O-] + [H],464.1
4-chlorophenyl,O=C(CC(O)c1ccc(Cl)cc1)C[N+](=O)[O-],[O]C(CC(=O)C[N+](=O)[O-])c1ccc(Cl)cc1 + [H],457.7
H,O=C(CCO)C[N+](=O)[O-],[O]CCC(=O)C[N+](=O)[O-] + [H],449.2
methyl,CC(O)CC(=O)C[N+](=O)[O-],CC([O])CC(=O)C[N+](=O)[O-] + [H],455.9
hydroxymethyl,O=C(CC(O)CO)C[N+](=O)[O-],[O]C(CO)CC(=O)C[N+](=O)[O-] + [H],455.3

substituent,molecule,product,bond dissociation enthalpy (kJ/mol)
mercapto,NCN1CCN(S)CC1,NCN1C[CH]N(S)CC1 + [H],396.9
formyl,NCN1CCN(C=O)CC1,NCN1C[CH]N(C=O)CC1 + [H],394.9
hydroxy,NCN1CCN(O)CC1,NCN1C[CH]N(O)CC1 + [H],403.7
vinyl,C=CN1CCN(CN)CC1,C=CN1[CH]CN(CN)CC1 + [H],388.3
nitro,NCN1CCN([N+](=O)[O-])CC1,NCN1C[CH]N([N+](=O)[O-])CC1 + [H],394.1
isopropyl,CC(C)N1CCN(CN)CC1,CC(C)N1[CH]CN(CN)CC1 + [H],384.8
methylsulfonyl,CS(=O)(=O)N1CCN(CN)CC1,CS(=O)(=O)N1[CH]CN(CN)CC1 + [H],400.3
hydroxymethyl,NCN1CCN(CO)CC1,NCN1C[CH]N(CO)CC1 + [H],393.5

substituent,molecule,product,bond dissociation enthalpy (kJ/mol)
methylthio,CCC(O)CSC,CC[CH]CSC + [OH],403.6
H,CCC(C)O,C[CH]CC + [OH],399.7
methyl,CCC(O)CC,CC[CH]CC + [OH],400.0
carboxy,CCC(O)CC(=O)O,CC[CH]CC(=O)O + [OH],410.5
carbamoyl,CCC(O)CC(N)=O,CC[CH]CC(N)=O + [OH],417.3
ethynyl,C#CCC(O)CC,C#CC[CH]CC + [OH],409.2
isopropyl,CCC(O)CC(C)C,CC[CH]CC(C)C + [OH],399.2
vinyl,C=CCC(O)CC,C=CC[CH]CC + [OH],407.5